Interaction energies of CO[C@@](C)(O)F and ClC(Cl)Cl, H···Cl (computed, isolated molecules, molecules kept rigid in the shapes that they have in contact, zero with the same shapes far apart, ±0.4 kJ/mol)

distance (Å)	energy (kJ/mol)
2.15	-10
2.35	-26
2.55	-29
2.75	-27
2.95	-23
3.25	-18
3.55	-13
4.05	-8
4.55	-5
5.55	-2
6.55	-1
8.55	0